Calculated bond lengths and angles (isolated molecules, atoms numbered as in the SMILES, hydrogens last)

C[C@H]1c2[nH]c([N+](=O)[O-])c(C(=O)O)c2[C@@](N)(C#N)C[C@H]1CN

{"bond": "C1-C2", "length_angstrom": 1.532}
{"bond": "C2-C3", "length_angstrom": 1.492}
{"bond": "C3:N4", "length_angstrom": 1.356}
{"bond": "N4:C5", "length_angstrom": 1.360}
{"bond": "C5-N6", "length_angstrom": 1.419}
{"bond": "N6=O7", "length_angstrom": 1.225}
{"bond": "N6-O8", "length_angstrom": 1.234}
{"bond": "C5:C9", "length_angstrom": 1.394}
{"bond": "C9-C10", "length_angstrom": 1.493}
{"bond": "C10=O11", "length_angstrom": 1.206}
{"bond": "C10-O12", "length_angstrom": 1.324}
{"bond": "C9:C13", "length_angstrom": 1.424}
{"bond": "C13-C14", "length_angstrom": 1.513}
{"bond": "C14-N15", "length_angstrom": 1.458}
{"bond": "C14-C16", "length_angstrom": 1.486}
{"bond": "C16#N17", "length_angstrom": 1.157}
{"bond": "C14-C18", "length_angstrom": 1.542}
{"bond": "C18-C19", "length_angstrom": 1.523}
{"bond": "C19-C20", "length_angstrom": 1.523}
{"bond": "C20-N21", "length_angstrom": 1.459}
{"bond": "C19-C2", "length_angstrom": 1.536}
{"bond": "C13:C3", "length_angstrom": 1.384}

{"angle": "C1-C2-C3", "value_degrees": 111.1}
{"angle": "C1-C2-C19", "value_degrees": 114.4}
{"angle": "C3-C2-C19", "value_degrees": 106.7}
{"angle": "C2-C3-N4", "value_degrees": 123.9}
{"angle": "C2-C3-C13", "value_degrees": 128.1}
{"angle": "N4-C3-C13", "value_degrees": 108.0}
{"angle": "C3-N4-C5", "value_degrees": 109.4}
{"angle": "N4-C5-N6", "value_degrees": 116.4}
{"angle": "N4-C5-C9", "value_degrees": 109.4}
{"angle": "N6-C5-C9", "value_degrees": 134.2}
{"angle": "C5-N6-O7", "value_degrees": 117.1}
{"angle": "C5-N6-O8", "value_degrees": 119.3}
{"angle": "O7-N6-O8", "value_degrees": 123.6}
{"angle": "C5-C9-C10", "value_degrees": 131.8}

C[C@H]1c2[nH]c([N+](=O)[O-])c(C(=O)O)c2[C@@](N)(C#N)C[C@@H]1CN

{"bond": "C1-C2", "length_angstrom": 1.526}
{"bond": "C2-C3", "length_angstrom": 1.495}
{"bond": "C3:N4", "length_angstrom": 1.354}
{"bond": "N4:C5", "length_angstrom": 1.358}
{"bond": "C5-N6", "length_angstrom": 1.420}
{"bond": "N6=O7", "length_angstrom": 1.234}
{"bond": "N6-O8", "length_angstrom": 1.225}
{"bond": "C5:C9", "length_angstrom": 1.397}
{"bond": "C9-C10", "length_angstrom": 1.494}
{"bond": "C10=O11", "length_angstrom": 1.206}
{"bond": "C10-O12", "length_angstrom": 1.323}
{"bond": "C9:C13", "length_angstrom": 1.425}
{"bond": "C13-C14", "length_angstrom": 1.514}
{"bond": "C14-N15", "length_angstrom": 1.455}
{"bond": "C14-C16", "length_angstrom": 1.488}
{"bond": "C16#N17", "length_angstrom": 1.157}
{"bond": "C14-C18", "length_angstrom": 1.539}
{"bond": "C18-C19", "length_angstrom": 1.523}
{"bond": "C19-C20", "length_angstrom": 1.527}
{"bond": "C20-N21", "length_angstrom": 1.463}
{"bond": "C19-C2", "length_angstrom": 1.534}
{"bond": "C13:C3", "length_angstrom": 1.385}

{"angle": "C1-C2-C3", "value_degrees": 111.6}
{"angle": "C1-C2-C19", "value_degrees": 113.2}
{"angle": "C3-C2-C19", "value_degrees": 107.4}
{"angle": "C2-C3-N4", "value_degrees": 123.6}
{"angle": "C2-C3-C13", "value_degrees": 128.4}
{"angle": "N4-C3-C13", "value_degrees": 108.0}
{"angle": "C3-N4-C5", "value_degrees": 109.6}
{"angle": "N4-C5-N6", "value_degrees": 115.8}
{"angle": "N4-C5-C9", "value_degrees": 109.3}
{"angle": "N6-C5-C9", "value_degrees": 134.9}
{"angle": "C5-N6-O7", "value_degrees": 119.6}
{"angle": "C5-N6-O8", "value_degrees": 117.0}
{"angle": "O7-N6-O8", "value_degrees": 123.4}
{"angle": "C5-C9-C10", "value_degrees": 131.4}